Deprotonation enthalpies, computed (gas phase, 298.15 K, ±1.8 kJ/mol):

**CC(CS)C(F)(F)F**

ion formed: atom, deprotonation enthalpy (kJ/mol)
CC(C[S-])C(F)(F)F: S, 1443.2

**CC(CS)N(C)C**

CC(C[S-])N(C)C: S, 1478.6

**CC(CS)OS(C)(=O)=O**

CC(C[S-])OS(C)(=O)=O: S, 1422.7
[CH2-]S(=O)(=O)OC(C)CS: C, 1500.2

**CC(C[N+](=O)[O-])C(N)=O**

CC([CH-][N+](=O)[O-])C(N)=O: C, 1425.1
CC(C[N+](=O)[O-])C([NH-])=O: N, 1453.9
C[C-](C[N+](=O)[O-])C(N)=O: C, 1497.2

**CC(C[N+](=O)[O-])C1CC1**

CC([CH-][N+](=O)[O-])C1CC1: C, 1487.5

**CC(Cl)CS**

CC(Cl)C[S-]: S, 1441.9

**CC(F)CS**

CC(F)C[S-]: S, 1454.1

**CC(N)CC(N)=O**

CC(N)CC([NH-])=O: N, 1499.1
CC(N)[CH-]C(N)=O: C, 1553.7

**CC(N)CCN**

CC([NH-])CCN: N, 1618.9
CC(N)CC[NH-]: N, 1631.1

**CC(N)CN(C)C**

CC([NH-])CN(C)C: N, 1647.8